Conformers of COc1cccc2cc(NC(C)=O)[nH]c12, calculated (isolated molecules, atoms numbered as in the SMILES, hydrogens last, ±0.1 kcal/mol)

{"conformer": "1", "shape": "C1-O2-C3-C4 0°; C8-C9-N10-C11 180°; C9-N10-C11-C12 -178°; hydrogen bond N14-H···O13 2.04 Å", "energy_above_the_lowest_kcal_per_mol": 0.00}
{"conformer": "2", "shape": "C1-O2-C3-C4 -94°; C8-C9-N10-C11 179°; C9-N10-C11-C12 -178°; hydrogen bond N14-H···O13 2.03 Å", "energy_above_the_lowest_kcal_per_mol": 3.07}
{"conformer": "3", "shape": "C1-O2-C3-C4 0°; C8-C9-N10-C11 2°; C9-N10-C11-C12 178°", "energy_above_the_lowest_kcal_per_mol": 4.96}
{"conformer": "4", "shape": "C1-O2-C3-C4 0°; C8-C9-N10-C11 0°; C9-N10-C11-C12 0°", "energy_above_the_lowest_kcal_per_mol": 6.09}